## Computed bond lengths and angles (gas phase, atoms numbered as in the SMILES, hydrogens last)

### CC(=O)c1ccc(N(C)C)nn1

| bond | length (Å) |
| --- | --- |
| C1-C2 | 1.501 |
| C2=O3 | 1.216 |
| C2-C4 | 1.492 |
| C4:C5 | 1.402 |
| C5:C6 | 1.366 |
| C6:C7 | 1.416 |
| C7-N8 | 1.361 |
| N8-C9 | 1.447 |
| N8-C10 | 1.453 |
| C7:N11 | 1.345 |
| N11:N12 | 1.326 |
| N12:C4 | 1.327 |

| angle | value (degrees) |
| --- | --- |
| C1-C2-O3 | 122.5 |
| C1-C2-C4 | 117.9 |
| O3-C2-C4 | 119.6 |
| C2-C4-C5 | 120.4 |
| C2-C4-N12 | 117.1 |
| C5-C4-N12 | 122.4 |
| C4-C5-C6 | 117.9 |
| C5-C6-C7 | 117.3 |
| C6-C7-N8 | 121.9 |
| C6-C7-N11 | 121.9 |
| N8-C7-N11 | 116.2 |
| C7-N8-C9 | 119.2 |
| C7-N8-C10 | 118.8 |
| C9-N8-C10 | 117.7 |

### OCCC/C(S)=N/O

| bond | length (Å) |
| --- | --- |
| O1-C2 | 1.417 |
| C2-C3 | 1.522 |
| C3-C4 | 1.532 |
| C4-C5 | 1.500 |
| C5-S6 | 1.749 |
| C5=N7 | 1.281 |
| N7-O8 | 1.403 |

| angle | value (degrees) |
| --- | --- |
| O1-C2-C3 | 112.6 |
| C2-C3-C4 | 112.3 |
| C3-C4-C5 | 112.2 |
| C4-C5-S6 | 116.3 |
| C4-C5-N7 | 117.0 |
| S6-C5-N7 | 126.6 |
| C5-N7-O8 | 112.7 |